**Conformers of CSCN[C@@H]1CCCO1 (calculated, gas phase, atoms numbered as in the SMILES, hydrogens last, from a machine-learned potential, ±0.004 eV)**

conformer,shape,relative energy (eV)
1,C1-S2-C3-N4 -65°; S2-C3-N4-C5 177°; C3-N4-C5-C6 177°,0.000
2,C1-S2-C3-N4 -65°; S2-C3-N4-C5 -180°; C3-N4-C5-C6 174°,0.014
3,C1-S2-C3-N4 64°; S2-C3-N4-C5 178°; C3-N4-C5-C6 62°,0.043
4,C1-S2-C3-N4 -60°; S2-C3-N4-C5 -57°; C3-N4-C5-C6 -84°,0.055
5,C1-S2-C3-N4 -65°; S2-C3-N4-C5 -177°; C3-N4-C5-C6 -85°,0.098